Enthalpies of isomers (computed, isolated molecules, 298.15 K)

**C10H10N2O3S (±3 kJ/mol)**

| isomer | enthalpy above the lowest of these (kJ/mol) |
| --- | --- |
| CS(=O)(=O)c1cccc2cc(C(N)=O)[nH]c12 | 0 |
| CS(=O)(=O)c1cc2cccc(C(N)=O)c2[nH]1 | 11 |
| CS(=O)(=O)c1c[nH]c2cc(C(N)=O)ccc12 | 15 |
| CS(=O)(=O)c1ccc2c(C(N)=O)c[nH]c2c1 | 15 |
| CS(=O)(=O)c1cc(Oc2ccccc2)n[nH]1 | 210 |

**C11H11Cl (±0.9 kJ/mol)**

| isomer | enthalpy above the lowest of these (kJ/mol) |
| --- | --- |
| C=C[C@H]1C[C@@H]1c1ccc(Cl)cc1 | 0 |
| C=C[C@H]1C[C@H]1c1ccc(Cl)cc1 | 0 |

**C11H15N7O3Si (±1.3 kJ/mol)**

| isomer | enthalpy above the lowest of these (kJ/mol) |
| --- | --- |
| C[Si](C)(C)n1c(O)nnc1/C(=N/O)C(=O)Nc1cncnc1 | 0 |
| C[Si](C)(C)n1c(O)nnc1/C(=N\O)C(=O)Nc1cncnc1 | 12 |

**C8H12OS (±0.8 kJ/mol)**

| isomer | enthalpy above the lowest of these (kJ/mol) |
| --- | --- |
| CC(=O)[C@H]1CC[C@@H]2S[C@@H]2C1 | 0 |
| CC(=O)[C@H]1CC[C@H]2S[C@H]2C1 | 4 |
| CC(=O)[C@H]1CC[C@@H]2S[C@H]2C1 | 113 |
| CC(=O)[C@H]1CC[C@H]2S[C@@H]2C1 | 114 |

**C10H22N4 (±3 kJ/mol)**

| isomer | enthalpy above the lowest of these (kJ/mol) |
| --- | --- |
| CN[C@]12CCCC[C@@H]1[C@@H](N)NNCC2 | 0 |
| CN[C@H]1CC[C@@H]1N[C@H]1C[C@H](N)N(C)C1 | 41 |
| C[C@H]1CCN[C@@H]1NCC1(NN)CCC1 | 87 |

**C6H10F2 (±0.8 kJ/mol)**

| isomer | enthalpy above the lowest of these (kJ/mol) |
| --- | --- |
| C[C@H]1CC[C@@H]1C(F)F | 0 |
| C[C@H]1CC[C@H]1C(F)F | 6 |

**C11H14N4O5S (±4 kJ/mol)**

| isomer | enthalpy above the lowest of these (kJ/mol) |
| --- | --- |
| CC(=O)[C@]1(NC(=O)Nc2ncno2)CCCS[C@@H]1C(=O)O | 0 |
| CCc1c(NS(=O)(=O)c2coc(OC)c2)cnnc1NO | 437 |

**C11H12O2S (±1 kJ/mol)**

| isomer | enthalpy above the lowest of these (kJ/mol) |
| --- | --- |
| C=C(/C=C/c1ccccc1)S(C)(=O)=O | 0 |
| C=C(/C=C\c1ccccc1)S(C)(=O)=O | 15 |